Conformers, computed (isolated molecules, atoms numbered as in the SMILES, hydrogens last, ±0.1 kcal/mol)

**CP(C)COC(=O)OCCl**

conformer,shape,energy above the lowest (kcal/mol)
1,C1-P2-C4-O5 52°; P2-C4-O5-C6 -177°; C4-O5-C6-O7 1°; O5-C6-O8-C9 -175°; C6-O8-C9-Cl10 84°,0.00
2,C1-P2-C4-O5 -77°; P2-C4-O5-C6 102°; C4-O5-C6-O7 2°; O5-C6-O8-C9 175°; C6-O8-C9-Cl10 -83°,1.45
3,C1-P2-C4-O5 51°; P2-C4-O5-C6 179°; C4-O5-C6-O7 0°; O5-C6-O8-C9 180°; C6-O8-C9-Cl10 180°,1.99
4,C1-P2-C4-O5 50°; P2-C4-O5-C6 175°; C4-O5-C6-O7 1°; O5-C6-O8-C9 4°; C6-O8-C9-Cl10 78°,2.63
5,C1-P2-C4-O5 78°; P2-C4-O5-C6 88°; C4-O5-C6-O7 5°; O5-C6-O8-C9 -180°; C6-O8-C9-Cl10 180°,3.29

**O=C(O)C/C=C\c1cccs1**

conformer,shape,energy above the lowest (kcal/mol)
1,O1-C2-O3-H12 1°; O1-C2-C4-C5 -105°; C2-C4-C5-C6 100°; C5-C6-C7-C8 -33°,0.00
2,O1-C2-O3-H12 0°; O1-C2-C4-C5 8°; C2-C4-C5-C6 158°; C5-C6-C7-C8 24°,0.49
3,O1-C2-O3-H12 -1°; O1-C2-C4-C5 -37°; C2-C4-C5-C6 101°; C5-C6-C7-C8 -43°,0.91
4,O1-C2-O3-H12 0°; O1-C2-C4-C5 -134°; C2-C4-C5-C6 142°; C5-C6-C7-C8 32°,1.70

**C[Si](C)(C)CC(=O)C1CCC1**

conformer,shape,energy above the lowest (kcal/mol)
1,C1-Si2-C5-C6 52°; Si2-C5-C6-O7 80°; C5-C6-C8-C9 -81°,0.00
2,C1-Si2-C5-C6 -71°; Si2-C5-C6-O7 79°; C5-C6-C8-C9 172°,0.03
3,C1-Si2-C5-C6 -54°; Si2-C5-C6-O7 -79°; C5-C6-C8-C9 88°,0.31
4,C1-Si2-C5-C6 166°; Si2-C5-C6-O7 55°; C5-C6-C8-C9 68°,0.94
5,C1-Si2-C5-C6 -149°; Si2-C5-C6-O7 76°; C5-C6-C8-C9 73°,1.36

**C[Si](C)(C)[C@@H]1CCCN1**

conformer,shape,energy above the lowest (kcal/mol)
1,C1-Si2-C5-C6 71°,0.00
2,C1-Si2-C5-C6 -83°,2.93

**c1nnnn1CC[C@@H]1C[C@@H]2CCO[C@@H]12**

conformer,shape,energy above the lowest (kcal/mol)
1,N4-N5-C6-C7 79°; N5-C6-C7-C8 57°; C6-C7-C8-C9 159°,0.00
2,N4-N5-C6-C7 -70°; N5-C6-C7-C8 -76°; C6-C7-C8-C9 163°,1.26
3,N4-N5-C6-C7 63°; N5-C6-C7-C8 58°; C6-C7-C8-C9 -78°,2.22
4,N4-N5-C6-C7 -74°; N5-C6-C7-C8 -179°; C6-C7-C8-C9 168°,2.36
5,N4-N5-C6-C7 69°; N5-C6-C7-C8 -179°; C6-C7-C8-C9 168°,2.58

**c1nnnn1CC[C@@H]1C[C@@H]2CCO[C@H]12**

conformer,shape,energy above the lowest (kcal/mol)
1,N4-N5-C6-C7 65°; N5-C6-C7-C8 55°; C6-C7-C8-C9 166°,0.00
2,N4-N5-C6-C7 102°; N5-C6-C7-C8 -49°; C6-C7-C8-C9 -170°,0.51
3,N4-N5-C6-C7 -80°; N5-C6-C7-C8 -180°; C6-C7-C8-C9 170°,0.61
4,N4-N5-C6-C7 96°; N5-C6-C7-C8 -61°; C6-C7-C8-C9 -66°,1.25
5,N4-N5-C6-C7 70°; N5-C6-C7-C8 177°; C6-C7-C8-C9 169°,1.55